Conformers, computed (isolated molecules, atoms numbered as in the SMILES, hydrogens last, machine-learned potential, ±0.1 kcal/mol)

CN[C@]1(O[C@@H]2CC[C@H]2CN)CCNC1:

conformer	shape	energy above the lowest (kcal/mol)
1	C1-N2-C3-O4 -52°; N2-C3-O4-C5 -75°; C3-O4-C5-C6 -166°; C7-C8-C9-N10 -178°; C8-C9-N10-H27 -177°; hydrogen bond N2-H···N10 2.12 Å	0.00
2	C1-N2-C3-O4 -59°; N2-C3-O4-C5 170°; C3-O4-C5-C6 -101°; C7-C8-C9-N10 161°; C8-C9-N10-H27 53°	2.01
3	C1-N2-C3-O4 -60°; N2-C3-O4-C5 173°; C3-O4-C5-C6 -86°; C7-C8-C9-N10 178°; C8-C9-N10-H27 -167°	2.74
4	C1-N2-C3-O4 -54°; N2-C3-O4-C5 -71°; C3-O4-C5-C6 -121°; C7-C8-C9-N10 -71°; C8-C9-N10-H27 179°	2.87
5	C1-N2-C3-O4 -180°; N2-C3-O4-C5 -61°; C3-O4-C5-C6 -142°; C7-C8-C9-N10 65°; C8-C9-N10-H27 -166°	3.38

CN[C@]1(O[C@@H]2CC[C@@H]2CN)CCNC1:

conformer	shape	energy above the lowest (kcal/mol)
1	C1-N2-C3-O4 57°; N2-C3-O4-C5 71°; C3-O4-C5-C6 -69°; C7-C8-C9-N10 -176°; C8-C9-N10-H27 67°; hydrogen bond N10-H···O4 2.24 Å	0.00
2	C1-N2-C3-O4 66°; N2-C3-O4-C5 63°; C3-O4-C5-C6 -150°; C7-C8-C9-N10 76°; C8-C9-N10-H27 -64°	2.14
3	C1-N2-C3-O4 51°; N2-C3-O4-C5 -176°; C3-O4-C5-C6 -157°; C7-C8-C9-N10 70°; C8-C9-N10-H27 66°	2.33
4	C1-N2-C3-O4 -178°; N2-C3-O4-C5 59°; C3-O4-C5-C6 -135°; C7-C8-C9-N10 -51°; C8-C9-N10-H27 -56°; hydrogen bond N10-H···O4 2.29 Å	2.56
5	C1-N2-C3-O4 -53°; N2-C3-O4-C5 166°; C3-O4-C5-C6 -95°; C7-C8-C9-N10 66°; C8-C9-N10-H27 -59°	3.13

CN[C@]1(OCB(O)O)[C@H](C#N)CN[C@]1(O)S:

conformer	shape	energy above the lowest (kcal/mol)
1	C1-N2-C3-O4 -45°; N2-C3-O4-C5 -60°; C3-O4-C5-B6 173°; O4-C5-B6-O7 177°; C5-B6-O7-H23 0°; hydrogen bond O15-H···O4 1.99 Å	0.00
2	C1-N2-C3-O4 58°; N2-C3-O4-C5 48°; C3-O4-C5-B6 -147°; O4-C5-B6-O7 -175°; C5-B6-O7-H23 0°; hydrogen bond O8-H···O4 2.16 Å	2.27
3	C1-N2-C3-O4 -64°; N2-C3-O4-C5 -55°; C3-O4-C5-B6 -117°; O4-C5-B6-O7 -158°; C5-B6-O7-H23 -177°	5.19
4	C1-N2-C3-O4 54°; N2-C3-O4-C5 177°; C3-O4-C5-B6 167°; O4-C5-B6-O7 178°; C5-B6-O7-H23 -1°; hydrogen bond O8-H···O4 2.13 Å	5.44